Calculated geometry (gas phase, Å, at the energy minimum)

28
C12H11N3O2
H 1.588 -1.800 -3.083
C -0.669 -0.747 -0.774
C 1.056 -1.147 -2.406
H -0.310 -2.645 -1.738
H 3.123 0.198 -3.686
C -1.045 0.043 2.326
C -1.853 -0.974 0.129
C 1.466 0.203 -2.286
O -0.100 0.688 2.698
C -0.299 0.573 -0.661
N -1.117 1.277 0.207
C -1.802 0.285 1.027
H -2.781 -0.981 -0.445
C 0.790 1.085 -1.406
C -0.971 -1.201 4.297
H 3.637 2.603 -3.259
H -2.803 0.619 1.300
C 2.826 2.100 -2.754
H 0.072 -1.468 4.155
C 0.000 -1.612 -1.655
C 2.539 0.780 -2.986
H -1.807 -1.891 0.712
H -1.523 -2.023 4.738
H -1.032 -0.315 4.922
N 1.137 2.387 -1.222
O -1.595 -0.955 3.029
H -0.665 2.031 0.704
N 2.139 2.889 -1.884

Structure: COC(=O)[C@@H]1Cc2ccc3ccnnc3c2N1

30
C12H16O2
H 3.505 -1.153 -1.217
H -0.762 -2.047 0.608
C 1.672 1.521 -2.227
C 0.467 0.213 -0.580
H 2.526 3.393 -2.823
H 1.504 -1.521 0.166
C 2.676 -0.463 -1.280
C 0.542 1.303 -1.453
H -3.027 -0.051 3.665
C -2.113 -1.159 2.046
O 2.136 2.332 -4.476
H -0.307 1.971 -1.511
C 2.742 0.625 -2.138
H -1.269 -0.135 3.751
C -2.115 -0.029 3.068
H 0.802 3.236 -3.157
O -1.730 0.777 0.053
H -2.051 0.943 2.584
C 1.755 2.701 -3.159
H -1.385 -2.677 3.405
H 3.617 0.785 -2.752
C -2.234 -2.509 2.740
H -2.264 -3.328 2.020
C 1.542 -0.669 -0.497
C -0.787 0.028 0.215
H 1.485 1.709 -4.805
H 0.034 -1.095 1.837
H -2.968 -1.022 1.381
H -3.141 -2.556 3.343
C -0.851 -1.126 1.194

Structure: CC(C)CC(=O)c1cccc(CO)c1